# Computed bond dissociation enthalpies (gas phase, 298.15 K, ±0.02 eV)

## CC(C)COC(=N)Cc1cccs1

| bond | radicals formed | bond dissociation enthalpy (eV) |
| --- | --- | --- |
| C-H | CC(C)COC(=N)Cc1cc[c]s1 + [H] (hydrogen atom) | 5.106 |
| C-H | CC(C)COC(=N)Cc1[c]ccs1 + [H] (hydrogen atom) | 5.010 |
| C-H | CC(C)COC(=N)Cc1c[c]cs1 + [H] (hydrogen atom) | 5.010 |
| C-C | [CH2]C(=N)OCC(C)C + [c]1cccs1 | 4.438 |
| C-H | [CH2]C(C)COC(=N)Cc1cccs1 + [H] (hydrogen atom) | 4.418 |
| C-O | CC(C)C[O] + N=[C]Cc1cccs1 | 4.343 |
| N-H | CC(C)COC(=[N])Cc1cccs1 + [H] (hydrogen atom) | 4.296 |
| C-H | CC(C)[CH]OC(=N)Cc1cccs1 + [H] (hydrogen atom) | 4.268 |
| C-H | C[C](C)COC(=N)Cc1cccs1 + [H] (hydrogen atom) | 4.221 |
| C-C | [CH3] (methyl radical) + C[CH]COC(=N)Cc1cccs1 | 3.886 |
| C-C | C[CH]C (isopropyl radical) + [CH2]OC(=N)Cc1cccs1 | 3.831 |
| C-H | CC(C)COC(=N)[CH]c1cccs1 + [H] (hydrogen atom) | 3.614 |
| C-O | [CH2]C(C)C + N=C([O])Cc1cccs1 | 3.562 |
| C-C | CC(C)CO[C]=N + [CH2]c1cccs1 | 3.459 |

## O=[N+]([O-])c1cccc(F)c1

| bond | radicals formed | bond dissociation enthalpy (eV) |
| --- | --- | --- |
| C-F | O=[N+]([O-])c1c[c]ccc1 + [F] (fluorine atom) | 5.463 |
| C-H | O=[N+]([O-])c1[c]c(F)ccc1 + [H] (hydrogen atom) | 5.131 |
| C-H | O=[N+]([O-])c1[c]ccc(F)c1 + [H] (hydrogen atom) | 5.052 |
| C-H | O=[N+]([O-])c1cc[c]c(F)c1 + [H] (hydrogen atom) | 5.025 |
| C-H | O=[N+]([O-])c1c[c]cc(F)c1 + [H] (hydrogen atom) | 4.938 |
| C-N | O=[N+][O-] + Fc1c[c]ccc1 | 3.139 |